# Computed bond strengths (isolated molecules, 298.15 K, ±0.4 kcal/mol)

## C#CC[SiH3]

bond: radicals formed; bond dissociation enthalpy (kcal/mol)
C-Si: C#C[CH2] + [SiH3]; 76.4
C-H: C#C[CH][SiH3] + [H]; 88.6
Si-H: C#CC[SiH2] + [H]; 92.8
C-C: [C]#C + [CH2][SiH3]; 123.7
C-H: [C]#CC[SiH3] + [H]; 132.0

## C=CC=NOC

N-O: C=CC=[N] + C[O]; 55.5
C-O: C=CC=N[O] + [CH3]; 63.3
C-H: [CH2]ON=CC=C + [H]; 97.6
C-H: C=[C]C=NOC + [H]; 102.4
C-H: C=C[C]=NOC + [H]; 105.7
C-C: [CH]=C + [CH]=NOC; 111.4
C-H: [CH]=CC=NOC + [H]; 112.0

## CP(C)CC(F)CCl

C-P: C[P]C + [CH2]C(F)CCl; 74.4
C-P: [CH3] + C[P]CC(F)CCl; 74.6
C-Cl: [CH2]C(F)CP(C)C + [Cl]; 85.1
C-C: [CH2]P(C)C + F[CH]CCl; 85.5
C-C: CP(C)C[CH]F + [CH2]Cl; 88.3
C-H: CP(C)C[C](F)CCl + [H]; 95.9
C-H: CP(C)[CH]C(F)CCl + [H]; 96.3
C-H: [CH2]P(C)CC(F)CCl + [H]; 97.5
C-H: CP(C)CC(F)[CH]Cl + [H]; 98.6
C-F: CP(C)C[CH]CCl + [F]; 110.8

## NC1CC1C=CBr

C-Br: [CH]=CC1CC1N + [Br]; 82.3
C-N: [NH2] + BrC=CC1[CH]C1; 96.3
C-H: NC1C[C]1C=CBr + [H]; 96.4
N-H: [NH]C1CC1C=CBr + [H]; 96.5
C-H: N[C]1CC1C=CBr + [H]; 98.7
C-H: NC1CC1[C]=CBr + [H]; 105.1
C-H: NC1CC1C=[C]Br + [H]; 109.3
C-H: NC1[CH]C1C=CBr + [H]; 109.6
C-C: NC1[CH]C1 + [CH]=CBr; 111.3

## O=C=CC=CCCl

C-Cl: [CH2]C=CC=C=O + [Cl]; 66.0
C-H: O=C=CC=C[CH]Cl + [H]; 80.6
C-H: O=C=[C]C=CCCl + [H]; 96.2
C-C: [CH]=CC=C=O + [CH2]Cl; 100.6
C-H: O=C=C[C]=CCCl + [H]; 106.7
C-C: [CH]=C=O + [CH]=CCCl; 108.0
C-H: O=C=CC=[C]CCl + [H]; 110.0

## NNc1scnc1O

N-N: [NH2] + [NH]c1scnc1O; 40.2
N-H: N[N]c1scnc1O + [H]; 67.5
O-H: NNc1scnc1[O] + [H]; 73.2
N-H: [NH]Nc1scnc1O + [H]; 79.2
C-N: [NH]N + Oc1[c]scn1; 86.5
C-H: NNc1s[c]nc1O + [H]; 111.2
C-O: NNc1[c]ncs1 + [OH]; 114.4